**Bonds broken and formed (calculated, isolated molecules, 298.15 K, bond dissociation enthalpies in kcal/mol, ±0.6 kcal/mol)**

Oc1nccc(Cc2ccccc2)n1 + C → CCc1ccccc1 + Oc1ncccn1: ΔH 8.2 kcal/mol
  broken: C-C in Oc1nccc(Cc2ccccc2)n1 88.0, C-H in C 104.7
  formed: C-C in CCc1ccccc1 77.5, C-H in Oc1ncccn1 107.0

CC=CC[SiH3] + OO → OC[SiH3] + CC=CO: ΔH -46.2 kcal/mol
  broken: C-C in CC=CC[SiH3] 99.0, O-O in OO 50.1
  formed: C-O in OC[SiH3] 86.5, C-O in CC=CO 108.8

C=CC(N)C(=O)OCC1CC1 + CCl → CC(N)C(=O)OCC1CC1 + C=CCl: ΔH -1.4 kcal/mol
  broken: C-C in C=CC(N)C(=O)OCC1CC1 81.2, C-Cl in CCl 83.6
  formed: C-C in CC(N)C(=O)OCC1CC1 71.6, C-Cl in C=CCl 94.6